Reaction enthalpies from bond strengths (calculated, isolated molecules, 298.15 K, bond dissociation enthalpies in kJ/mol, ±2 kJ/mol)

Nc1ccc(C(O)C(O)C=O)cc1 + C (methane) → Cc1ccc(C(O)C(O)C=O)cc1 + N (ammonia): ΔH -6.6 kJ/mol
  broken: C-N in Nc1ccc(C(O)C(O)C=O)cc1 437.5, C-H in C (methane) 438.0
  formed: C-C in Cc1ccc(C(O)C(O)C=O)cc1 433.5, N-H in N (ammonia) 448.6